Conformers, computed (gas phase, atoms numbered as in the SMILES, hydrogens last, from a machine-learned potential, ±0.4 kJ/mol)

COCC(=O)C(=O)C#N

| conformer | shape | energy above the lowest (kJ/mol) |
| --- | --- | --- |
| 1 | C1-O2-C3-C4 -77°; O2-C3-C4-O5 3°; C3-C4-C6-O7 -1° | 0.00 |
| 2 | C1-O2-C3-C4 180°; O2-C3-C4-O5 0°; C3-C4-C6-O7 0° | 3.26 |
| 3 | C1-O2-C3-C4 171°; O2-C3-C4-O5 127°; C3-C4-C6-O7 -30° | 3.85 |
| 4 | C1-O2-C3-C4 -156°; O2-C3-C4-O5 -140°; C3-C4-C6-O7 -146° | 7.53 |
| 5 | C1-O2-C3-C4 76°; O2-C3-C4-O5 -149°; C3-C4-C6-O7 -123° | 10.41 |

14
COCC(=O)C(=O)C#N conformer 1, 0.00 kJ/mol
C 1.5418 -1.1656 1.3781
O 0.1644 -0.9170 1.6059
C -0.5535 -0.7249 0.4330
C -0.3438 0.6457 -0.1745
O 0.4013 1.4931 0.2438
C -1.1760 0.9386 -1.4268
O -1.9291 0.1360 -1.9142
C -0.9909 2.2811 -2.0016
N -0.8689 3.3269 -2.4813
H 2.0271 -0.3160 0.8981
H 1.9915 -1.3314 2.3512
H 1.6715 -2.0599 0.7627
H -0.3198 -1.4760 -0.3336
H -1.6156 -0.8308 0.6591

14
COCC(=O)C(=O)C#N conformer 2, 3.26 kJ/mol
C 0.5649 -1.3913 2.2112
O 0.5793 -1.2315 0.8070
C -0.0169 -0.0363 0.4273
C 0.0280 0.0881 -1.0712
O 0.4988 -0.7114 -1.8344
C -0.5962 1.3727 -1.6225
O -1.0834 2.2194 -0.9189
C -0.5566 1.5057 -3.0875
N -0.5400 1.6478 -4.2356
H 1.0487 -2.3381 2.4258
H -0.4592 -1.4110 2.5934
H 1.1119 -0.5831 2.7040
H 0.4879 0.8400 0.8573
H -1.0672 0.0291 0.7441

14
COCC(=O)C(=O)C#N conformer 3, 3.85 kJ/mol
C -1.1392 1.5126 -1.4046
O -0.2362 0.9601 -0.4665
C -0.8659 0.0451 0.3910
C 0.2401 -0.6239 1.1662
O 0.3038 -0.7046 2.3653
C 1.3234 -1.2993 0.3204
O 1.0978 -1.7681 -0.7637
C 2.6371 -1.4258 0.9700
N 3.6846 -1.4948 1.4567
H -1.5677 0.7296 -2.0350
H -1.9457 2.0504 -0.9004
H -0.5735 2.2043 -2.0194
H -1.4144 -0.7173 -0.1758
H -1.5441 0.5319 1.0959

14
COCC(=O)C(=O)C#N conformer 4, 7.53 kJ/mol
C -1.8637 0.7332 0.1132
O -0.8587 -0.0525 -0.5050
C -0.2409 -0.9486 0.3828
C 1.1147 -1.2377 -0.2121
O 1.6576 -2.3074 -0.2318
C 1.8257 -0.0129 -0.8289
O 2.5278 -0.0905 -1.7976
C 1.6298 1.2581 -0.1045
N 1.4662 2.2083 0.5360
H -2.2817 1.3717 -0.6577
H -1.4330 1.3508 0.9046
H -2.6507 0.1010 0.5284
H -0.7979 -1.8797 0.5012
H -0.0951 -0.4938 1.3713

COCC(=O)C(=O)C1CC1

| conformer | shape | energy above the lowest (kJ/mol) |
| --- | --- | --- |
| 1 | C1-O2-C3-C4 -76°; O2-C3-C4-O5 2°; C3-C4-C6-O7 -3°; C4-C6-C8-C9 -147° | 0.00 |
| 2 | C1-O2-C3-C4 180°; O2-C3-C4-O5 0°; C3-C4-C6-O7 0°; C4-C6-C8-C9 147° | 3.38 |
| 3 | C1-O2-C3-C4 -165°; O2-C3-C4-O5 -125°; C3-C4-C6-O7 31°; C4-C6-C8-C9 145° | 6.49 |

COCC(=O)C(=O)CCO

| conformer | shape | energy above the lowest (kJ/mol) |
| --- | --- | --- |
| 1 | C1-O2-C3-C4 77°; O2-C3-C4-O5 -4°; C3-C4-C6-O7 3°; C4-C6-C8-C9 175°; C6-C8-C9-O10 64°; hydrogen bond O10-H···O7 2.22 Å | 0.00 |
| 2 | C1-O2-C3-C4 -170°; O2-C3-C4-O5 -131°; C3-C4-C6-O7 51°; C4-C6-C8-C9 58°; C6-C8-C9-O10 59°; hydrogen bond O10-H···O2 2.00 Å | 3.22 |
| 3 | C1-O2-C3-C4 170°; O2-C3-C4-O5 129°; C3-C4-C6-O7 -40°; C4-C6-C8-C9 178°; C6-C8-C9-O10 -64°; hydrogen bond O10-H···O7 2.23 Å | 4.49 |
| 4 | C1-O2-C3-C4 -78°; O2-C3-C4-O5 3°; C3-C4-C6-O7 -14°; C4-C6-C8-C9 69°; C6-C8-C9-O10 -91°; hydrogen bond O10-H···O5 1.92 Å | 7.61 |
| 5 | C1-O2-C3-C4 -76°; O2-C3-C4-O5 1°; C3-C4-C6-O7 5°; C4-C6-C8-C9 149°; C6-C8-C9-O10 -69° | 8.28 |

COCC(=O)C(=O)F

| conformer | shape | energy above the lowest (kJ/mol) |
| --- | --- | --- |
| 1 | C1-O2-C3-C4 76°; O2-C3-C4-O5 -2°; C3-C4-C6-O7 3° | 0.00 |
| 2 | C1-O2-C3-C4 -180°; O2-C3-C4-O5 0°; C3-C4-C6-O7 0° | 3.52 |
| 3 | C1-O2-C3-C4 169°; O2-C3-C4-O5 133°; C3-C4-C6-O7 -38° | 4.26 |
| 4 | C1-O2-C3-C4 -75°; O2-C3-C4-O5 127°; C3-C4-C6-O7 -38° | 5.84 |
| 5 | C1-O2-C3-C4 76°; O2-C3-C4-O5 -3°; C3-C4-C6-O7 179° | 6.14 |

13
COCC(=O)C(=O)F conformer 1, 0.00 kJ/mol
C -0.0868 1.7688 -1.1075
O -1.0484 1.1099 -0.3010
C -0.7631 -0.2352 -0.1071
C 0.3443 -0.4698 0.9002
O 0.9665 0.3868 1.4648
C 0.6327 -1.9537 1.1653
O 0.0953 -2.8571 0.6195
F 1.5690 -2.1321 2.0883
H -0.4316 2.7900 -1.2296
H -0.0187 1.2907 -2.0886
H 0.8948 1.7752 -0.6337
H -0.4911 -0.7482 -1.0390
H -1.6629 -0.7254 0.2685

13
COCC(=O)C(=O)F conformer 2, 3.52 kJ/mol
C -1.4345 -0.9957 1.5197
O -0.4733 -0.0025 1.2265
C -0.0420 -0.0914 -0.0909
C 0.9807 0.9825 -0.3540
O 1.3716 1.7897 0.4402
C 1.5133 0.9682 -1.7928
O 1.1820 0.2016 -2.6331
F 2.4045 1.9252 -2.0118
H -1.7191 -0.8642 2.5582
H -1.0190 -1.9975 1.3810
H -2.3178 -0.8878 0.8843
H 0.4165 -1.0640 -0.3170
H -0.8630 0.0359 -0.8102

13
COCC(=O)C(=O)F conformer 3, 4.26 kJ/mol
C -0.9147 1.2137 -1.3977
O -0.5757 0.0346 -0.6947
C 0.7441 0.0666 -0.2235
C 0.8931 -1.0932 0.7281
O 1.8054 -1.8753 0.7257
C -0.1865 -1.1713 1.8097
O -0.6565 -0.2401 2.3656
F -0.4914 -2.4271 2.1248
H -1.9483 1.1111 -1.7107
H -0.2795 1.3407 -2.2775
H -0.8141 2.0896 -0.7519
H 0.9461 0.9940 0.3273
H 1.4781 -0.0433 -1.0252

13
COCC(=O)C(=O)F conformer 4, 5.84 kJ/mol
C -1.0493 -0.1978 1.4624
O -0.1135 -0.9823 0.7403
C 1.0103 -0.2362 0.3455
C 0.6381 0.6661 -0.8125
O 0.8113 1.8553 -0.8575
C 0.0123 -0.0660 -2.0041
O 0.3418 -1.1295 -2.3990
F -0.9227 0.6678 -2.6067
H -1.8708 -0.8555 1.7245
H -0.5962 0.2040 2.3715
H -1.4325 0.6329 0.8633
H 1.4018 0.3864 1.1532
H 1.7695 -0.9451 0.0189